Electron affinities of radicals (computed, gas phase, 298.15 K, from a machine-learned potential, ±0.6 kcal/mol):

radical: anion, electron affinity (kcal/mol)
- [O]c1cccc2ccc(C3CC3)cc12: [O-]c1cccc2ccc(C3CC3)cc12, 51.7